A relaxed molecule: calculated positions (Å); atoms in no particular order

H1: at (1.499, -5.231, 0.573)
S2: at (0.302, -2.487, 0.401)
H3: at (-3.599, 3.573, -0.299)
H4: at (-3.617, 4.578, -1.763)
H5: at (1.895, 1.303, -0.883)
H6: at (3.666, -2.404, 1.658)
F7: at (1.079, -4.928, 2.504)
C8: at (0.968, -0.897, 0.368)
H9: at (0.589, 3.251, -1.665)
H10: at (-3.009, 1.378, -0.293)
C11: at (1.738, -3.158, 1.069)
O12: at (-1.906, 3.563, -1.500)
H13: at (-3.801, 2.815, -1.898)
H14: at (-1.713, -0.527, 0.514)
H15: at (2.853, -0.009, 0.931)
C16: at (1.848, -4.602, 1.390)
C17: at (-1.286, 2.450, -1.029)
C18: at (0.824, 1.327, -0.737)
C19: at (2.690, -2.192, 1.246)
C20: at (0.102, 2.417, -1.182)
H21: at (2.883, -4.846, 1.620)
C22: at (2.256, -0.904, 0.843)
C23: at (0.186, 0.242, -0.117)
C24: at (-3.312, 3.622, -1.351)
C25: at (-1.197, 0.289, 0.025)
C26: at (-1.938, 1.378, -0.428)

Bonds of each atom but hydrogen, with their lengths:
S2: C8 1.724, C11 1.720
F7: C16 1.392
C8: S2 1.724, C22 1.373, C23 1.464
C11: S2 1.720, C16 1.483, C19 1.368
O12: C17 1.358, C24 1.415
C16: H1 1.089, F7 1.392, C11 1.483, H21 1.088
C17: O12 1.358, C20 1.397, C26 1.391
C18: H5 1.081, C20 1.381, C23 1.403
C19: H6 1.080, C11 1.368, C22 1.418
C20: H9 1.080, C17 1.397, C18 1.381
C22: C8 1.373, H15 1.079, C19 1.418
C23: C8 1.464, C18 1.403, C25 1.391
C24: H3 1.092, H4 1.085, O12 1.415, H13 1.091
C25: H14 1.082, C23 1.391, C26 1.393
C26: H10 1.079, C17 1.391, C25 1.393

Aromatic bonds: S2:C8, S2:C11, C8:C22, C11:C19, C17:C20, C17:C26, C18:C20, C18:C23, C19:C22, C23:C25, C25:C26

SMILES: COc1ccc(-c2ccc(CF)s2)cc1

Atoms in the order of the SMILES: C24, O12, C17, C20, C18, C23, C8, C22, C19, C11, C16, F7, S2, C25, C26